Geometry (calculated, isolated molecules, Å, at the energy minimum)

21
C9H10FN
H 1.317 0.427 -1.044
C -0.514 -0.569 -0.525
C -2.485 0.231 -1.703
C 0.071 -1.514 0.439
C -1.882 -0.642 -0.808
H -3.541 0.185 -1.919
H 2.527 0.984 3.220
C 1.738 0.030 1.590
N 2.003 0.142 3.026
C 1.049 -1.273 1.322
H -0.362 -2.507 0.433
C -0.334 1.268 -2.105
H -2.485 -1.390 -0.311
F -2.266 2.024 -3.204
H 1.374 -2.086 1.961
H 0.250 2.004 -2.636
C -1.694 1.177 -2.332
H 1.149 0.857 1.185
H 2.706 0.044 1.081
H 1.129 0.220 3.530
C 0.250 0.388 -1.201

Structure: NC/C=C\c1ccc(F)cc1

23
C8H12FNO
C 2.301 1.328 -0.901
H -1.743 -1.409 0.778
C -1.273 -0.008 3.554
H -1.444 0.456 4.517
C -1.029 -0.697 0.386
H -0.157 0.771 -1.681
H 2.201 -0.713 -0.399
H 1.816 2.180 -1.360
C 0.690 -0.774 -2.890
C -0.828 0.448 1.051
N -0.381 -1.118 -0.769
C 0.397 -0.166 -1.532
H -0.543 -0.808 3.521
H 3.274 1.489 -0.459
H 1.287 -1.680 -2.784
O -2.455 -0.249 2.785
H 1.207 -0.057 -3.522
H -1.899 1.754 2.431
C 1.716 0.133 -0.874
C -1.536 0.737 2.317
H -0.972 -1.685 -1.356
H -0.129 1.197 0.704
F -0.499 -1.128 -3.517

Structure: C=C[C@@H](CF)N/C=C/[C@@H]1CO1

23
C8H12FNO
H -2.233 1.184 0.438
C 0.972 1.013 0.128
C 3.501 1.365 0.355
H 4.268 1.876 0.925
C 2.133 1.886 0.343
O 3.012 2.080 -0.781
H 3.656 0.305 0.194
H 0.468 -3.442 -0.037
C -0.699 -1.712 0.243
C -0.023 -2.594 -0.489
C -0.241 1.362 0.580
N -1.407 0.613 0.519
H -0.770 -1.819 1.319
C -2.909 -0.974 -0.473
C -1.459 -0.552 -0.341
H -1.066 -0.325 -1.341
H 1.144 0.081 -0.391
F -3.672 0.092 -0.936
H -3.313 -1.270 0.495
H 1.941 2.797 0.902
H -0.364 2.308 1.094
H 0.065 -2.481 -1.563
H -3.002 -1.792 -1.184

Structure: C=C[C@@H](CF)N/C=C/[C@H]1CO1

23
C8H12FNO
H -0.778 -3.308 -1.373
C 0.841 2.049 1.593
H 0.537 0.561 -3.449
H 0.697 0.892 -1.637
H 0.918 0.193 2.771
C -0.540 1.903 1.092
C 1.478 1.076 2.487
H -1.190 2.755 1.222
H 2.254 1.397 3.169
N -0.420 -0.394 0.276
O 1.840 1.130 1.101
H 1.206 3.068 1.651
H -2.087 0.838 0.171
C -0.502 -0.754 -2.186
C -1.054 0.814 0.495
H -0.799 -3.009 0.390
C -0.439 -2.651 -0.572
H 0.588 -0.340 0.343
C 0.285 0.289 -2.434
C -0.895 -1.225 -0.808
H -1.990 -1.249 -0.749
F 0.946 -2.696 -0.545
H -0.898 -1.339 -3.010

Structure: C=C[C@@H](CF)N/C=C\[C@H]1CO1

34
C12H18O2SSi
H 0.950 -3.365 1.016
C -3.369 2.039 -0.501
H -0.167 2.778 -0.816
C -0.366 1.742 -1.095
H -0.566 0.493 1.923
H 2.346 0.720 2.337
H -1.268 2.107 2.031
H 0.260 -4.049 -0.459
C 1.848 -0.843 0.963
H -2.285 0.678 2.267
H -0.558 1.717 -2.169
H -2.965 -1.178 -0.183
H 4.074 1.054 -1.565
H 3.773 1.949 0.731
C -0.768 -2.342 0.263
H -4.225 1.635 0.042
S -1.717 -2.614 1.564
C -1.452 1.085 1.694
C 2.486 0.341 1.334
H 2.941 -1.050 -2.233
H 0.538 1.164 -0.900
O -0.988 -1.522 -0.740
Si -1.813 1.073 -0.133
O 1.447 -2.479 -0.798
H -2.462 -0.651 -1.800
H 1.224 -1.355 1.682
C 3.287 1.031 0.436
C 2.828 -0.648 -1.236
H -3.606 2.022 -1.565
C 3.455 0.526 -0.853
C -2.173 -0.687 -0.749
C 2.022 -1.334 -0.327
C 0.521 -3.120 0.045
H -3.252 3.082 -0.204

Structure: C[Si](C)(C)COC(=S)COc1ccccc1

31
C9H15ClN2O4
H -2.965 -2.333 -3.382
C -0.726 1.510 3.832
C 0.839 -0.411 -0.407
H 3.609 -1.229 -0.203
H 3.788 0.420 -0.839
C -1.550 -0.117 -0.962
C -1.936 -1.968 -3.388
H -3.397 -0.597 -1.887
H 3.126 1.171 1.347
H 2.627 -0.463 1.792
H -2.744 0.989 -2.329
H 1.080 1.589 0.194
H -1.303 2.423 3.693
H -0.670 0.172 1.646
H -1.389 0.653 3.748
H -0.286 1.541 4.825
C 0.384 1.489 2.812
H -1.450 -2.265 -4.312
C 2.594 0.290 1.008
O -1.912 -0.549 -3.343
Cl 0.593 -2.070 0.365
N -0.238 -0.148 -1.301
H -1.399 -2.404 -2.540
C -2.488 -0.057 -2.159
N 0.243 0.571 1.819
C 3.123 -0.263 -0.318
C 1.134 0.616 0.692
O -1.976 -0.095 0.180
O 1.971 -0.432 -1.177
O 1.344 2.241 2.875
H -0.028 -0.273 -2.281

Structure: COCC(=O)N[C@@]1(Cl)OCC[C@@H]1NC(C)=O